Molecules in contact, computed (isolated molecules, best geometry found, against the relaxed molecules far apart, ±0.4 kJ/mol)

pair: interaction energy (kJ/mol)
N#CCCCBr with CBr (bromomethane): -18.8
CCC(=O)OC with CN(C)C (trimethylamine): -19.5
CC#CCCO with C (methane): -7.6

17
N#CCCCBr and CBr, interaction energy -18.8 kJ/mol
N -0.479 2.174 0.588
C -0.326 1.106 1.005
C -0.071 -0.250 1.490
C 1.410 -0.613 1.374
C 1.964 -0.478 -0.027
Br 1.078 -1.689 -1.270
H -0.684 -0.932 0.901
H -0.397 -0.316 2.526
H 1.545 -1.634 1.729
H 1.996 0.043 2.021
H 1.816 0.519 -0.431
H 3.016 -0.738 -0.067
C -2.082 0.693 -2.079
Br -3.011 -0.602 -0.975
H -2.670 0.829 -2.978
H -1.106 0.281 -2.302
H -1.999 1.608 -1.507

19
CC#CCCO and C, interaction energy -7.6 kJ/mol
C -1.177 -2.023 -1.254
C -0.981 -0.582 -1.127
C -0.822 0.612 -1.038
C -0.596 2.044 -0.849
C -0.311 2.365 0.615
O 0.837 1.693 1.092
H -2.236 -2.271 -1.262
H -0.711 -2.547 -0.420
H -0.733 -2.393 -2.176
H -1.472 2.607 -1.178
H 0.252 2.365 -1.455
H -0.108 3.428 0.723
H -1.188 2.118 1.220
H 0.702 0.753 0.944
C 1.709 -1.633 1.232
H 2.131 -2.633 1.235
H 0.732 -1.654 1.710
H 2.365 -0.962 1.780
H 1.607 -1.286 0.207